Bond dissociation enthalpies, computed (gas phase, 298.15 K, some bonds left out, machine-learned potential, ±0.5 kcal/mol)

O=C(NCF)NCF

bond	radicals formed	bond dissociation enthalpy (kcal/mol)
C-N	O=[C]NCF + [NH]CF	95.3
C-N	[NH]C(=O)NCF + [CH2]F	97.9
C-F	[CH2]NC(=O)NCF + fluorine atom, [F]	110.7
N-H	O=C([N]CF)NCF + hydrogen atom, [H]	106.1
C-H	O=C(N[CH]F)NCF + hydrogen atom, [H]	99.3

COCC1CN1CC#N

bond	radicals formed	bond dissociation enthalpy (kcal/mol)
C-O	methyl radical, [CH3] + N#CCN1CC1C[O]	84.3
C-O	methoxy radical, C[O] + [CH2]C1CN1CC#N	83.5
C-C	[CH2]OC + N#CCN1[CH]C1	93.6
C-N	COCC1C[N]1 + [CH2]C#N	71.5
C-C	[CH2]N1CC1COC + [C]#N	114.9
C-H	[CH2]OCC1CN1CC#N + hydrogen atom, [H]	96.1
C-H	CO[CH]C1CN1CC#N + hydrogen atom, [H]	93.9
C-H	COC[C]1CN1CC#N + hydrogen atom, [H]	104.7
C-H	COCC1[CH]N1CC#N + hydrogen atom, [H]	107.0
C-H	COCC1CN1[CH]C#N + hydrogen atom, [H]	87.2

CN(C)c1c[nH]c(CO)n1

bond	radicals formed	bond dissociation enthalpy (kcal/mol)
C-N	methyl radical, [CH3] + C[N]c1c[nH]c(CO)n1	67.6
C-N	C[N]C + OCc1n[c]c[nH]1	101.5
C-C	CN(C)c1c[nH][c]n1 + [CH2]O	106.0
C-O	[CH2]c1nc(N(C)C)c[nH]1 + hydroxyl radical, [OH]	80.0
C-H	[CH2]N(C)c1c[nH]c(CO)n1 + hydrogen atom, [H]	91.8
C-H	CN(C)c1[c][nH]c(CO)n1 + hydrogen atom, [H]	108.9
N-H	CN(C)C1=C[N]C(CO)=N1 + hydrogen atom, [H]	77.8
C-H	CN(C)c1c[nH]c([CH]O)n1 + hydrogen atom, [H]	81.3
O-H	CN(C)c1c[nH]c(C[O])n1 + hydrogen atom, [H]	104.6

O=C(NCNC1CNCNC1)C1NCCCCCN1

bond	radicals formed	bond dissociation enthalpy (kcal/mol)
C-N	O=[C]C1NCCCCCN1 + [NH]CNC1CNCNC1	97.1
C-N	[NH]C(=O)C1NCCCCCN1 + [CH2]NC1CNCNC1	88.2
C-N	[CH2]NC(=O)C1NCCCCCN1 + [NH]C1CNCNC1	76.6
C-N	[NH]CNC(=O)C1NCCCCCN1 + [CH]1CNCNC1	84.9
C-C	O=[C]NCNC1CNCNC1 + [CH]1NCCCCCN1	81.2
N-H	O=C([N]CNC1CNCNC1)C1NCCCCCN1 + hydrogen atom, [H]	111.7
C-H	O=C(N[CH]NC1CNCNC1)C1NCCCCCN1 + hydrogen atom, [H]	88.5
N-H	O=C(NC[N]C1CNCNC1)C1NCCCCCN1 + hydrogen atom, [H]	94.7
C-H	O=C(NCN[C]1CNCNC1)C1NCCCCCN1 + hydrogen atom, [H]	93.6
C-H	O=C(NCNC1[CH]NCNC1)C1NCCCCCN1 + hydrogen atom, [H]	92.9
N-H	O=C(NCNC1C[N]CNC1)C1NCCCCCN1 + hydrogen atom, [H]	95.7
C-H	O=C(NCNC1CN[CH]NC1)C1NCCCCCN1 + hydrogen atom, [H]	91.7
C-H	O=C(NCNC1CNCNC1)[C]1NCCCCCN1 + hydrogen atom, [H]	81.1
N-H	O=C(NCNC1CNCNC1)C1[N]CCCCCN1 + hydrogen atom, [H]	93.2
C-H	O=C(NCNC1CNCNC1)C1N[CH]CCCCN1 + hydrogen atom, [H]	92.6
C-H	O=C(NCNC1CNCNC1)C1NC[CH]CCCN1 + hydrogen atom, [H]	95.7
C-H	O=C(NCNC1CNCNC1)C1NCC[CH]CCN1 + hydrogen atom, [H]	94.4

CC(=O)CC(=O)N(C)Cc1ccc(C)cc1

bond	radicals formed	bond dissociation enthalpy (kcal/mol)
C-C	methyl radical, [CH3] + Cc1ccc(CN(C)C(=O)C[C]=O)cc1	87.3
C-C	acetyl radical, C[C]=O + [CH2]C(=O)N(C)Cc1ccc(C)cc1	81.0
C-C	[CH2]C(C)=O + Cc1ccc(CN(C)[C]=O)cc1	80.2
C-N	CC(=O)C[C]=O + C[N]Cc1ccc(C)cc1	93.9
C-N	CC(=O)CC(=O)[N]Cc1ccc(C)cc1 + methyl radical, [CH3]	91.5
C-N	C[N]C(=O)CC(C)=O + [CH2]c1ccc(C)cc1	79.8
C-C	[CH2]N(C)C(=O)CC(C)=O + Cc1cc[c]cc1	96.9
C-C	CC(=O)CC(=O)N(C)Cc1cc[c]cc1 + methyl radical, [CH3]	103.5
C-H	[CH2]C(=O)CC(=O)N(C)Cc1ccc(C)cc1 + hydrogen atom, [H]	96.0
C-H	CC(=O)[CH]C(=O)N(C)Cc1ccc(C)cc1 + hydrogen atom, [H]	94.0
C-H	[CH2]N(Cc1ccc(C)cc1)C(=O)CC(C)=O + hydrogen atom, [H]	92.8
C-H	CC(=O)CC(=O)N(C)[CH]c1ccc(C)cc1 + hydrogen atom, [H]	87.0
C-H	CC(=O)CC(=O)N(C)Cc1[c]cc(C)cc1 + hydrogen atom, [H]	112.2
C-H	CC(=O)CC(=O)N(C)Cc1c[c]c(C)cc1 + hydrogen atom, [H]	112.5
C-H	[CH2]c1ccc(CN(C)C(=O)CC(C)=O)cc1 + hydrogen atom, [H]	89.7

CC=CC(=O)Cc1ccc(OC)cc1

bond	radicals formed	bond dissociation enthalpy (kcal/mol)
C-C	methyl radical, [CH3] + [CH]=CC(=O)Cc1ccc(OC)cc1	102.4
C-C	[CH]=CC + COc1ccc(C[C]=O)cc1	97.2
C-C	CC=C[C]=O + [CH2]c1ccc(OC)cc1	70.3
C-C	[CH2]C(=O)C=CC + COc1cc[c]cc1	97.4
C-O	CC=CC(=O)Cc1cc[c]cc1 + methoxy radical, C[O]	101.9
C-O	CC=CC(=O)Cc1ccc([O])cc1 + methyl radical, [CH3]	64.1
C-H	[CH2]C=CC(=O)Cc1ccc(OC)cc1 + hydrogen atom, [H]	84.6
C-H	C[C]=CC(=O)Cc1ccc(OC)cc1 + hydrogen atom, [H]	107.7
C-H	CC=[C]C(=O)Cc1ccc(OC)cc1 + hydrogen atom, [H]	108.5
C-H	CC=CC(=O)[CH]c1ccc(OC)cc1 + hydrogen atom, [H]	83.8
C-H	CC=CC(=O)Cc1[c]cc(OC)cc1 + hydrogen atom, [H]	112.5
C-H	CC=CC(=O)Cc1c[c]c(OC)cc1 + hydrogen atom, [H]	112.5
C-H	[CH2]Oc1ccc(CC(=O)C=CC)cc1 + hydrogen atom, [H]	97.6

O=[N+]([O-])c1cc(-c2ccccc2)ccn1

bond	radicals formed	bond dissociation enthalpy (kcal/mol)
C-C	O=[N+]([O-])c1c[c]ccn1 + phenyl radical, [c]1ccccc1	119.1
C-H	O=[N+]([O-])c1[c]c(-c2ccccc2)ccn1 + hydrogen atom, [H]	114.9
C-H	O=[N+]([O-])c1cc(-c2[c]cccc2)ccn1 + hydrogen atom, [H]	112.6
C-H	O=[N+]([O-])c1cc(-c2c[c]ccc2)ccn1 + hydrogen atom, [H]	113.0
C-H	O=[N+]([O-])c1cc(-c2cc[c]cc2)ccn1 + hydrogen atom, [H]	113.2
C-H	O=[N+]([O-])c1cc(-c2ccccc2)[c]cn1 + hydrogen atom, [H]	114.1
C-H	O=[N+]([O-])c1cc(-c2ccccc2)c[c]n1 + hydrogen atom, [H]	108.9
C-N	O=[N+][O-] + [c]1cc(-c2ccccc2)ccn1	66.7

Cc1ccoc1C(S)=NO

bond	radicals formed	bond dissociation enthalpy (kcal/mol)
C-C	methyl radical, [CH3] + ON=C(S)c1[c]cco1	111.6
C-C	Cc1[c]occ1 + ON=[C]S	119.3
C-S	Cc1ccoc1[C]=NO + sulfanyl radical, [SH]	81.3
C-H	[CH2]c1ccoc1C(S)=NO + hydrogen atom, [H]	88.3
C-H	Cc1[c]coc1C(S)=NO + hydrogen atom, [H]	119.9
C-H	Cc1c[c]oc1C(S)=NO + hydrogen atom, [H]	120.0
S-H	Cc1ccoc1C([S])=NO + hydrogen atom, [H]	87.9
O-H	Cc1ccoc1C(S)=N[O] + hydrogen atom, [H]	85.6